**Calculated geometry (gas phase, Å, at the energy minimum)**

C[S@](=O)/C=C/C=C\C=C/CO, C8H12O2S

Rotational constants (GHz): 2.951, 0.263, 0.254

23
C[S@](=O)/C=C/C=C\C=C/CO
C 0.734 4.181 -2.049
S 1.434 3.598 -0.497
O 2.508 2.640 -0.843
C 0.023 2.650 -0.001
C 0.151 1.327 0.167
C -0.929 0.480 0.626
C -0.862 -0.859 0.794
C 0.303 -1.682 0.528
C 0.392 -3.008 0.735
C -0.676 -3.911 1.260
O -0.937 -4.983 0.360
H -0.167 4.757 -1.842
H 0.516 3.315 -2.671
H 1.484 4.814 -2.517
H -0.881 3.205 0.218
H 1.120 0.900 -0.064
H -1.866 0.975 0.853
H -1.754 -1.356 1.152
H 1.177 -1.184 0.130
H 1.321 -3.506 0.482
H -0.341 -4.387 2.181
H -1.594 -3.366 1.487
H -1.156 -4.599 -0.492

C[S@](=O)/C=C/C=C\C=C\CO, C8H12O2S

Rotational constants (GHz): 2.047, 0.288, 0.263

23
C[S@](=O)/C=C/C=C\C=C\CO
C 2.605 2.571 2.815
S 2.391 0.788 2.712
O 3.017 0.356 1.442
C 0.640 0.821 2.448
C 0.145 0.325 1.307
C -1.271 0.248 1.018
C -1.806 -0.223 -0.129
C -1.069 -0.730 -1.269
C -1.670 -1.201 -2.372
C -0.924 -1.736 -3.550
O -1.253 -3.096 -3.811
H 2.025 2.958 3.652
H 2.279 3.008 1.874
H 3.664 2.752 2.978
H 0.032 1.182 3.269
H 0.867 -0.027 0.579
H -1.944 0.598 1.792
H -2.886 -0.230 -0.221
H 0.014 -0.722 -1.231
H -2.753 -1.231 -2.429
H -1.202 -1.199 -4.456
H 0.151 -1.612 -3.399
H -1.053 -3.599 -3.019

C[S@](=O)/C=C/C=C/C=C/N, C7H11NOS

Rotational constants (GHz): 4.863, 0.293, 0.285

21
C[S@](=O)/C=C/C=C/C=C/N
C -2.474 -1.437 3.580
S -2.205 0.276 3.099
O -3.245 0.602 2.095
C -0.691 0.001 2.227
C -0.624 0.276 0.918
C 0.569 0.159 0.115
C 0.583 0.440 -1.206
C 1.740 0.351 -2.055
C 1.688 0.646 -3.368
N 2.729 0.511 -4.266
H -2.564 -2.033 2.675
H -1.641 -1.775 4.194
H -3.398 -1.463 4.154
H 0.157 -0.311 2.827
H -1.537 0.609 0.434
H 1.482 -0.167 0.603
H -0.345 0.762 -1.671
H 2.677 0.030 -1.612
H 0.752 0.962 -3.811
H 3.649 0.445 -3.863
H 2.698 1.117 -5.066